**Bond lengths and angles, computed (isolated molecules, atoms numbered as in the SMILES, hydrogens last)**

O=C(O)Cc1cc(=O)c2ccccc2o1

bond: length (Å)
- O1=C2: 1.199
- C2-O3: 1.347
- C2-C4: 1.511
- C4-C5: 1.489
- C5:C6: 1.344
- C6:C7: 1.456
- C7=O8: 1.221
- C7:C9: 1.475
- C9:C10: 1.400
- C10:C11: 1.380
- C11:C12: 1.401
- C12:C13: 1.382
- C13:C14: 1.394
- C14:O15: 1.367
- O15:C5: 1.351
- C14:C9: 1.391

angle: value (degrees)
- O1-C2-O3: 123.5
- O1-C2-C4: 125.9
- O3-C2-C4: 110.6
- C2-C4-C5: 112.0
- C4-C5-C6: 125.1
- C4-C5-O15: 110.9
- C6-C5-O15: 124.0
- C5-C6-C7: 121.4
- C6-C7-O8: 123.4
- C6-C7-C9: 113.7
- O8-C7-C9: 122.9
- C7-C9-C10: 121.2
- C7-C9-C14: 120.1
- C10-C9-C14: 118.7

CS(=O)(=O)N1CCO[C@@H](C2CC2)C1

bond: length (Å)
- C1-S2: 1.768
- S2=O3: 1.426
- S2=O4: 1.427
- S2-N5: 1.636
- N5-C6: 1.462
- C6-C7: 1.515
- C7-O8: 1.415
- O8-C9: 1.421
- C9-C10: 1.494
- C10-C11: 1.503
- C11-C12: 1.503
- C9-C13: 1.521
- C13-N5: 1.462
- C12-C10: 1.498

angle: value (degrees)
- C1-S2-O3: 107.3
- C1-S2-O4: 107.4
- C1-S2-N5: 106.0
- O3-S2-O4: 121.5
- O3-S2-N5: 106.9
- O4-S2-N5: 106.9
- S2-N5-C6: 117.7
- S2-N5-C13: 117.4
- C6-N5-C13: 112.8
- N5-C6-C7: 107.7
- C6-C7-O8: 111.2
- C7-O8-C9: 111.2
- O8-C9-C10: 108.4
- O8-C9-C13: 110.2

C#CCCCC#N

bond: length (Å)
- C1#C2: 1.205
- C2-C3: 1.462
- C3-C4: 1.530
- C4-C5: 1.529
- C5-C6: 1.463
- C6#N7: 1.156

angle: value (degrees)
- C1-C2-C3: 177.7
- C2-C3-C4: 112.0
- C3-C4-C5: 112.6
- C4-C5-C6: 111.5
- C5-C6-N7: 178.0

NCCS(=O)(=O)NCCc1ccccc1

bond: length (Å)
- N1-C2: 1.457
- C2-C3: 1.520
- C3-S4: 1.771
- S4=O5: 1.431
- S4=O6: 1.434
- S4-N7: 1.637
- N7-C8: 1.463
- C8-C9: 1.531
- C9-C10: 1.503
- C10:C11: 1.396
- C11:C12: 1.390
- C12:C13: 1.392
- C13:C14: 1.390
- C14:C15: 1.392
- C15:C10: 1.396

angle: value (degrees)
- N1-C2-C3: 110.4
- C2-C3-S4: 113.7
- C3-S4-O5: 106.9
- C3-S4-O6: 108.9
- C3-S4-N7: 103.3
- O5-S4-O6: 120.7
- O5-S4-N7: 110.0
- O6-S4-N7: 105.8
- S4-N7-C8: 119.6
- N7-C8-C9: 113.9
- C8-C9-C10: 111.6
- C9-C10-C11: 120.9
- C9-C10-C15: 120.4
- C11-C10-C15: 118.6